A distorted molecule: calculated positions (Å) and forces (eV/Å, ±0.009); atoms in the order of the SMILES, hydrogens last

## N[C@H](C=O)/C=C\C1CCC1

Energy above the relaxed shape: 1.899 eV

23
positions, forces
N 1.895 -0.919 -2.780 -3.138 -1.199 -2.891
C 1.169 -1.002 -1.542 1.070 7.299 -0.451
C 0.939 -2.239 -1.022 -1.022 -6.979 3.811
O 1.260 -3.311 -1.549 -0.549 1.620 0.559
C -0.198 -0.212 -1.703 2.328 -0.126 3.547
C -0.762 0.481 -0.680 -1.783 -0.900 -2.663
C -0.370 0.635 0.718 3.584 1.361 -1.088
C -1.190 0.121 1.796 -3.534 3.384 1.384
C -0.823 1.424 2.716 -0.241 -1.015 -3.848
C -0.484 2.074 1.308 -1.151 0.615 -0.584
H 1.319 -1.550 -3.501 1.606 1.805 1.773
H 2.720 -1.434 -2.699 1.681 -0.929 0.220
H 1.856 -0.378 -0.775 -1.678 -1.368 -1.206
H 0.439 -2.313 0.086 0.852 0.455 -2.279
H -0.601 -0.284 -2.652 -0.901 0.000 -1.651
H -1.775 0.881 -0.988 1.102 -0.051 0.707
H 0.715 0.303 0.857 -1.243 0.343 -0.168
H -1.036 -0.807 2.177 0.387 -2.735 1.013
H -2.284 0.274 1.488 1.294 -0.513 0.592
H -1.602 1.933 3.194 -1.006 0.302 1.149
H 0.059 1.277 3.273 0.812 -0.115 0.813
H 0.384 2.720 1.240 0.163 -0.018 0.004
H -1.362 2.661 0.790 1.366 -1.237 1.253